Calculated conformers of C[S@](=O)/C=C/C=N\CCO (isolated molecules, atoms numbered as in the SMILES, hydrogens last, ±0.4 kJ/mol)

| conformer | shape | relative energy (kJ/mol) |
| --- | --- | --- |
| 1 | C1-S2-C4-C5 118°; C4-C5-C6-N7 177°; C6-N7-C8-C9 167°; N7-C8-C9-O10 57°; C8-C9-O10-H21 -50°; hydrogen bond O10-H···N7 2.29 Å | 0.0 |
| 2 | C1-S2-C4-C5 118°; C4-C5-C6-N7 177°; C6-N7-C8-C9 -167°; N7-C8-C9-O10 -57°; C8-C9-O10-H21 51°; hydrogen bond O10-H···N7 2.29 Å | 0.1 |
| 3 | C1-S2-C4-C5 118°; C4-C5-C6-N7 171°; C6-N7-C8-C9 -92°; N7-C8-C9-O10 67°; C8-C9-O10-H21 71° | 7.0 |
| 4 | C1-S2-C4-C5 -116°; C4-C5-C6-N7 -177°; C6-N7-C8-C9 -178°; N7-C8-C9-O10 -58°; C8-C9-O10-H21 54° | 10.4 |
| 5 | C1-S2-C4-C5 119°; C4-C5-C6-N7 179°; C6-N7-C8-C9 -92°; N7-C8-C9-O10 -173°; C8-C9-O10-H21 -69° | 12.1 |